# Effects of one substituent (calculated, isolated molecules, 298.15 K, machine-learned potential, ±0.5 kcal/mol)

## Bond dissociation enthalpy

{"substituent": "vinyl", "molecule": "C=CC(O)C=C", "product": "C=C[CH]C=C + [OH]", "bond_dissociation_enthalpy_kcal_per_mol": 70.4}
{"substituent": "ethynyl", "molecule": "C#CC(O)C=C", "product": "C#C[CH]C=C + [OH]", "bond_dissociation_enthalpy_kcal_per_mol": 71.4}
{"substituent": "4-methoxyphenyl", "molecule": "C=CC(O)c1ccc(OC)cc1", "product": "C=C[CH]c1ccc(OC)cc1 + [OH]", "bond_dissociation_enthalpy_kcal_per_mol": 72.8}
{"substituent": "4-methylphenyl", "molecule": "C=CC(O)c1ccc(C)cc1", "product": "C=C[CH]c1ccc(C)cc1 + [OH]", "bond_dissociation_enthalpy_kcal_per_mol": 72.9}
{"substituent": "4-chlorophenyl", "molecule": "C=CC(O)c1ccc(Cl)cc1", "product": "C=C[CH]c1ccc(Cl)cc1 + [OH]", "bond_dissociation_enthalpy_kcal_per_mol": 73.0}
{"substituent": "4-(trifluoromethyl)phenyl", "molecule": "C=CC(O)c1ccc(C(F)(F)F)cc1", "product": "C=C[CH]c1ccc(C(F)(F)F)cc1 + [OH]", "bond_dissociation_enthalpy_kcal_per_mol": 73.2}
{"substituent": "4-pyridyl", "molecule": "C=CC(O)c1ccncc1", "product": "C=C[CH]c1ccncc1 + [OH]", "bond_dissociation_enthalpy_kcal_per_mol": 73.4}
{"substituent": "dihydroxyboryl", "molecule": "C=CC(O)B(O)O", "product": "C=C[CH]B(O)O + [OH]", "bond_dissociation_enthalpy_kcal_per_mol": 77.3}
{"substituent": "acetyl", "molecule": "C=CC(O)C(C)=O", "product": "C=C[CH]C(C)=O + [OH]", "bond_dissociation_enthalpy_kcal_per_mol": 77.7}
{"substituent": "amino", "molecule": "C=CC(N)O", "product": "C=C[CH]N + [OH]", "bond_dissociation_enthalpy_kcal_per_mol": 78.6}
{"substituent": "cyclobutyl", "molecule": "C=CC(O)C1CCC1", "product": "C=C[CH]C1CCC1 + [OH]", "bond_dissociation_enthalpy_kcal_per_mol": 81.4}
{"substituent": "fluoro", "molecule": "C=CC(O)F", "product": "C=C[CH]F + [OH]", "bond_dissociation_enthalpy_kcal_per_mol": 88.2}

{"substituent": "phosphono", "molecule": "COC(=O)CCCCP(=O)(O)O", "product": "COC(=O)[CH]CCCP(=O)(O)O + [H]", "bond_dissociation_enthalpy_kcal_per_mol": 90.0}
{"substituent": "phenyl", "molecule": "COC(=O)CCCCc1ccccc1", "product": "COC(=O)[CH]CCCc1ccccc1 + [H]", "bond_dissociation_enthalpy_kcal_per_mol": 93.0}
{"substituent": "dimethylamino", "molecule": "COC(=O)CCCCN(C)C", "product": "COC(=O)[CH]CCCN(C)C + [H]", "bond_dissociation_enthalpy_kcal_per_mol": 93.8}
{"substituent": "methylthio", "molecule": "COC(=O)CCCCSC", "product": "COC(=O)[CH]CCCSC + [H]", "bond_dissociation_enthalpy_kcal_per_mol": 93.9}
{"substituent": "vinyl", "molecule": "C=CCCCCC(=O)OC", "product": "C=CCCC[CH]C(=O)OC + [H]", "bond_dissociation_enthalpy_kcal_per_mol": 93.9}
{"substituent": "tert-butyl", "molecule": "COC(=O)CCCCC(C)(C)C", "product": "COC(=O)[CH]CCCC(C)(C)C + [H]", "bond_dissociation_enthalpy_kcal_per_mol": 94.0}
{"substituent": "diazomethyl", "molecule": "COC(=O)CCCCC=[N+]=[N-]", "product": "COC(=O)[CH]CCCC=[N+]=[N-] + [H]", "bond_dissociation_enthalpy_kcal_per_mol": 94.2}
{"substituent": "formyl", "molecule": "COC(=O)CCCCC=O", "product": "COC(=O)[CH]CCCC=O + [H]", "bond_dissociation_enthalpy_kcal_per_mol": 94.2}
{"substituent": "cyano", "molecule": "COC(=O)CCCCC#N", "product": "COC(=O)[CH]CCCC#N + [H]", "bond_dissociation_enthalpy_kcal_per_mol": 94.3}
{"substituent": "chloro", "molecule": "COC(=O)CCCCCl", "product": "COC(=O)[CH]CCCCl + [H]", "bond_dissociation_enthalpy_kcal_per_mol": 94.3}
{"substituent": "bromo", "molecule": "COC(=O)CCCCBr", "product": "COC(=O)[CH]CCCBr + [H]", "bond_dissociation_enthalpy_kcal_per_mol": 94.4}
{"substituent": "aminomethyl", "molecule": "COC(=O)CCCCCN", "product": "COC(=O)[CH]CCCCN + [H]", "bond_dissociation_enthalpy_kcal_per_mol": 94.8}

## Esterification with methanol with CO

{"substituent": "difluoromethyl", "molecule": "O=C(O)C(Cc1ccc(Cl)cc1)C(F)F", "product": "COC(=O)C(Cc1ccc(Cl)cc1)C(F)F + O", "reaction_enthalpy_kcal_per_mol": -6.0}
{"substituent": "acetoxy", "molecule": "CC(=O)OC(Cc1ccc(Cl)cc1)C(=O)O", "product": "COC(=O)C(Cc1ccc(Cl)cc1)OC(C)=O + O", "reaction_enthalpy_kcal_per_mol": -5.5}
{"substituent": "dihydroxyboryl", "molecule": "O=C(O)C(Cc1ccc(Cl)cc1)B(O)O", "product": "COC(=O)C(Cc1ccc(Cl)cc1)B(O)O + O", "reaction_enthalpy_kcal_per_mol": -5.4}
{"substituent": "H", "molecule": "O=C(O)CCc1ccc(Cl)cc1", "product": "COC(=O)CCc1ccc(Cl)cc1 + O", "reaction_enthalpy_kcal_per_mol": -5.1}
{"substituent": "amino", "molecule": "NC(Cc1ccc(Cl)cc1)C(=O)O", "product": "COC(=O)C(N)Cc1ccc(Cl)cc1 + O", "reaction_enthalpy_kcal_per_mol": -4.7}
{"substituent": "vinyl", "molecule": "C=CC(Cc1ccc(Cl)cc1)C(=O)O", "product": "C=CC(Cc1ccc(Cl)cc1)C(=O)OC + O", "reaction_enthalpy_kcal_per_mol": -4.5}
{"substituent": "methylthio", "molecule": "CSC(Cc1ccc(Cl)cc1)C(=O)O", "product": "COC(=O)C(Cc1ccc(Cl)cc1)SC + O", "reaction_enthalpy_kcal_per_mol": -4.4}